## Conformers of CCc1cnc(C(N)=O)nc1 (computed, isolated molecules, atoms numbered as in the SMILES, hydrogens last, ±0.4 kJ/mol)

| conformer | shape | relative energy (kJ/mol) |
| --- | --- | --- |
| 1 | C1-C2-C3-C4 -89°; N5-C6-C7-N8 0°; C6-C7-N8-H18 -179° | 0.00 |
| 2 | C1-C2-C3-C4 -157°; N5-C6-C7-N8 179°; C6-C7-N8-H18 180° | 3.46 |